# Effects of one substituent, computed (isolated molecules, 298.15 K, machine-learned potential, ±0.5 kcal/mol)

## Bond dissociation enthalpy

| substituent | molecule | product | bond dissociation enthalpy (kcal/mol) |
| --- | --- | --- | --- |
| amino | NCOCO | NC[O] + [CH2]O | 88.7 |
| carbamoyl | NC(=O)COCO | NC(=O)C[O] + [CH2]O | 88.7 |
| phenyl | OCOCc1ccccc1 | [CH2]O + [O]Cc1ccccc1 | 89.5 |
| trifluoromethyl | OCOCC(F)(F)F | [CH2]O + [O]CC(F)(F)F | 90.4 |
| nitro | O=[N+]([O-])COCO | [O]C[N+](=O)[O-] + [CH2]O | 91.3 |

## Deprotonation enthalpy

| substituent | molecule | product | deprotonation enthalpy (kcal/mol) |
| --- | --- | --- | --- |
| nitro | O=[N+]([O-])COCC1CC1 | O=[N+]([O-])[CH-]OCC1CC1 | 355.4 |
| acetyl | CC(=O)COCC1CC1 | CC(=O)[CH-]OCC1CC1 | 364.7 |
| carboxy | O=C(O)COCC1CC1 | O=C(O)[CH-]OCC1CC1 | 367.4 |
| methylsulfonyl | CS(=O)(=O)COCC1CC1 | CS(=O)(=O)[CH-]OCC1CC1 | 368.1 |
| cyano | N#CCOCC1CC1 | N#C[CH-]OCC1CC1 | 373.5 |

## Hydrolysis of the C(=O)-O bond with O

| substituent | molecule | product | reaction enthalpy (kcal/mol) |
| --- | --- | --- | --- |
| fluoro | NC(N)C(=O)OCF | NC(N)C(=O)O + OCF | -1.3 |
| methylsulfonyl | CS(=O)(=O)COC(=O)C(N)N | CS(=O)(=O)CO + NC(N)C(=O)O | -0.8 |
| ethynyl | C#CCOC(=O)C(N)N | C#CCO + NC(N)C(=O)O | 1.9 |
| benzyl | NC(N)C(=O)OCCc1ccccc1 | NC(N)C(=O)O + OCCc1ccccc1 | 3.7 |
| H | COC(=O)C(N)N | CO + NC(N)C(=O)O | 3.8 |